Enthalpies of isomers of C10H16BClF3NO6 (calculated, gas phase, 298.15 K, ±0.014 eV)

| isomer | enthalpy above the lowest of these (eV) |
| --- | --- |
| N[C@@H](CC(=O)[C@@]1(Cl)C[C@@](O)(OC(F)(F)F)CCCO1)B(O)O | 0.000 |
| N[C@@H](CC(=O)[C@]1(Cl)C[C@@](O)(OC(F)(F)F)CCCO1)B(O)O | 0.112 |
| N[C@@H](CC(=O)[C@@]1(Cl)C[C@](O)(OC(F)(F)F)CCCO1)B(O)O | 0.156 |
| N[C@@H](CC(=O)[C@]1(Cl)C[C@](O)(OC(F)(F)F)CCCO1)B(O)O | 0.301 |